Computed conformers of CC(=O)OC[C@@H](N)CO (isolated molecules, atoms numbered as in the SMILES, hydrogens last, ±0.4 kJ/mol)

conformer: shape | energy above the lowest (kJ/mol)
- 1: C1-C2-O4-C5 -178°; C2-O4-C5-C6 -98°; O4-C5-C6-N7 -56°; C5-C6-N7-H16 -66°; C5-C6-C8-O9 57°; hydrogen bond O9-H···O3 1.98 Å | 0.0
- 2: C1-C2-O4-C5 -178°; C2-O4-C5-C6 -98°; O4-C5-C6-N7 61°; C5-C6-N7-H16 -80°; C5-C6-C8-O9 180°; hydrogen bond O9-H···N7 2.20 Å | 2.8
- 3: C1-C2-O4-C5 -180°; C2-O4-C5-C6 176°; O4-C5-C6-N7 62°; C5-C6-N7-H16 -48°; C5-C6-C8-O9 -64°; hydrogen bond O9-H···N7 2.24 Å | 2.8
- 4: C1-C2-O4-C5 -180°; C2-O4-C5-C6 178°; O4-C5-C6-N7 -58°; C5-C6-N7-H16 47°; C5-C6-C8-O9 177°; hydrogen bond O9-H···N7 2.22 Å | 3.6
- 5: C1-C2-O4-C5 180°; C2-O4-C5-C6 -83°; O4-C5-C6-N7 179°; C5-C6-N7-H16 -71°; C5-C6-C8-O9 179°; hydrogen bond O9-H···N7 2.24 Å | 4.5